Computed bond strengths (gas phase, 298.15 K, from a machine-learned potential, ±2 kJ/mol)

**CN(C)C(O)COP(=O)(O)O**

bond: radicals formed, bond dissociation enthalpy (kJ/mol)
- C-N: [CH3] + C[N]C(O)COP(=O)(O)O, 348
- C-N: C[N]C + O=P(O)(O)OC[CH]O, 345
- C-O: CN(C)[CH]COP(=O)(O)O + [OH], 399
- C-C: CN(C)[CH]O + [CH2]OP(=O)(O)O, 394
- C-O: [CH2]C(O)N(C)C + [O]P(=O)(O)O, 427
- O-P: CN(C)C(O)C[O] + O=[P](O)O, 501
- O-P: CN(C)C(O)CO[P](=O)O + [OH], 537
- C-H: [CH2]N(C)C(O)COP(=O)(O)O + [H], 411
- C-H: CN(C)[C](O)COP(=O)(O)O + [H], 388
- O-H: CN(C)C([O])COP(=O)(O)O + [H], 455
- C-H: CN(C)C(O)[CH]OP(=O)(O)O + [H], 408
- O-H: CN(C)C(O)COP([O])(=O)O + [H], 440

**COC(=O)C(O)COP(=O)(O)O**

- C-O: [CH3] + [O]C(=O)C(O)COP(=O)(O)O, 376
- C-O: C[O] + O=[C]C(O)COP(=O)(O)O, 426
- C-C: CO[C]=O + O=P(O)(O)OC[CH]O, 360
- C-O: COC(=O)[CH]COP(=O)(O)O + [OH], 383
- C-C: COC(=O)[CH]O + [CH2]OP(=O)(O)O, 328
- C-O: [CH2]C(O)C(=O)OC + [O]P(=O)(O)O, 401
- O-P: COC(=O)C(O)C[O] + O=[P](O)O, 483
- O-P: COC(=O)C(O)CO[P](=O)O + [OH], 523
- C-H: [CH2]OC(=O)C(O)COP(=O)(O)O + [H], 426
- C-H: COC(=O)[C](O)COP(=O)(O)O + [H], 361
- O-H: COC(=O)C([O])COP(=O)(O)O + [H], 456
- C-H: COC(=O)C(O)[CH]OP(=O)(O)O + [H], 411
- O-H: COC(=O)C(O)COP([O])(=O)O + [H], 491

**COC(O)COP(=O)(O)O**

- C-O: [CH3] + [O]C(O)COP(=O)(O)O, 360
- C-O: C[O] + O=P(O)(O)OC[CH]O, 370
- C-O: CO[CH]COP(=O)(O)O + [OH], 422
- C-C: CO[CH]O + [CH2]OP(=O)(O)O, 393
- C-O: [CH2]C(O)OC + [O]P(=O)(O)O, 411
- O-P: COC(O)C[O] + O=[P](O)O, 488
- O-P: COC(O)CO[P](=O)O + [OH], 525
- C-H: [CH2]OC(O)COP(=O)(O)O + [H], 412
- C-H: CO[C](O)COP(=O)(O)O + [H], 401
- O-H: COC([O])COP(=O)(O)O + [H], 461
- C-H: COC(O)[CH]OP(=O)(O)O + [H], 411
- O-H: COC(O)COP([O])(=O)O + [H], 498